**Reaction enthalpies from bond strengths (computed, isolated molecules, 298.15 K, bond dissociation enthalpies in kJ/mol, from a machine-learned potential, ±2 kJ/mol)**

CC(=O)c1ccc2cc(C)oc2c1 + S (hydrogen sulfide) -> CS (methanethiol) + CC(=O)c1ccc2ccoc2c1
Broken: C-C in CC(=O)c1ccc2cc(C)oc2c1 476, S-H in S (hydrogen sulfide) 380
Formed: C-S in CS (methanethiol) 311, C-H in CC(=O)c1ccc2ccoc2c1 500
ΔH = 856 - 811 = 45 kJ/mol